Computed reaction enthalpies from bond strengths (isolated molecules, 298.15 K, bond dissociation enthalpies in kcal/mol, ±0.6 kcal/mol):

C=CC1CCC(F)CC1N(C)C + N → CN(C)N + C=CC1CCC(F)CC1
Broken: N-C in C=CC1CCC(F)CC1N(C)C 77.4, N-H in N 107.2
Formed: N-N in CN(C)N 62.4, C-H in C=CC1CCC(F)CC1 99.4
ΔH = 184.6 - 161.8 = 22.8 kcal/mol